Electron affinities of radicals (calculated, gas phase, 298.15 K, ±0.6 kcal/mol)

radical	anion	electron affinity (kcal/mol)
CC(C)c1cc(C[NH])nc(S(C)(=O)=O)c1	CC(C)c1cc(C[NH-])nc(S(C)(=O)=O)c1	34.7
[CH2]C(=O)OCC#CC	[CH2-]C(=O)OCC#CC	42.0
CC(C)(C)[CH]C(=O)OCO	CC(C)(C)[CH-]C(=O)OCO	47.8
[CH2]C(=O)CCOC=CSC	[CH2-]C(=O)CCOC=CSC	48.2
O=C([CH]c1ccccc1)OCCO	O=C([CH-]c1ccccc1)OCCO	50.5
CS(=O)(=O)[CH]NC(=O)NCCN	CS(=O)(=O)[CH-]NC(=O)NCCN	51.3
CC(=O)O[CH]C(=O)Nc1cccc(C(N)=O)c1	CC(=O)O[CH-]C(=O)Nc1cccc(C(N)=O)c1	51.6
[CH2]C(=O)OC(CO)CO	[CH2-]C(=O)OC(CO)CO	53.9
CSC=COC[CH]C(C)=O	CSC=COC[CH-]C(C)=O	54.9
[O]CCOC(=O)Cc1ccccc1	O=C(Cc1ccccc1)OCC[O-]	55.8
[CH2]S(=O)(=O)c1cc(C(C)C)cc(CN)n1	[CH2-]S(=O)(=O)c1cc(C(C)C)cc(CN)n1	56.0
[CH2]S(=O)(=O)CNC(=O)NCCN	[CH2-]S(=O)(=O)CNC(=O)NCCN	59.7
CP(C)[C]1C(=O)NC(=O)C1C(=O)O	CP(C)[C-]1C(=O)NC(=O)C1C(=O)O	61.9
[CH2]C(=O)OCC(=O)Nc1cccc(C(N)=O)c1	[CH2-]C(=O)OCC(=O)Nc1cccc(C(N)=O)c1	64.3
CC(=O)OC(C[O])CO	CC(=O)OC(C[O-])CO	65.2
CS(=O)(=O)CNC(=O)[N]CCN	CS(=O)(=O)CNC(=O)[N-]CCN	70.4
CC(=O)OCC(=O)[N]c1cccc(C(N)=O)c1	CC(=O)OCC(=O)[N-]c1cccc(C(N)=O)c1	71.4
CC(=O)OCC(=O)Nc1cccc(C([NH])=O)c1	CC(=O)OCC(=O)Nc1cccc(C([NH-])=O)c1	75.6
CP(C)C1[C](C(=O)O)C(=O)NC1=O	CP(C)C1C(=O)NC(=O)[C-]1C(=O)O	78.2
CS(=O)(=O)C[N]C(=O)NCCN	CS(=O)(=O)C[N-]C(=O)NCCN	78.6
CSC1CCCC1P([O])(=O)O	CSC1CCCC1P(=O)([O-])O	87.3
CP(C)C1C(=O)NC(=O)C1C([O])=O	CP(C)C1C(=O)NC(=O)C1C(=O)[O-]	96.3
CP(C)C1C(=O)[N]C(=O)C1C(=O)O	CP(C)C1C(=O)[N-]C(=O)C1C(=O)O	103.3